Calculated reaction enthalpies from bond strengths (isolated molecules, 298.15 K, bond dissociation enthalpies in kcal/mol, from a machine-learned potential, ±0.5 kcal/mol):

O=C(O)COC(=O)c1cccc(CO)c1 + ammonia (N) -> NC(=O)COC(=O)c1cccc(CO)c1 + water (O)
Broken: C-O in O=C(O)COC(=O)c1cccc(CO)c1 109.2, N-H in ammonia (N) 107.2
Formed: C-N in NC(=O)COC(=O)c1cccc(CO)c1 100.0, O-H in water (O) 118.6
ΔH = 216.4 - 218.6 = -2.2 kcal/mol

O=S(=O)(CC(F)(F)F)NCCl + methane (C) -> CS(=O)(=O)CC(F)(F)F + NCCl
Broken: S-N in O=S(=O)(CC(F)(F)F)NCCl 76.8, C-H in methane (C) 104.7
Formed: S-C in CS(=O)(=O)CC(F)(F)F 73.3, N-H in NCCl 103.9
ΔH = 181.5 - 177.2 = 4.3 kcal/mol

ClC1CCO1 + chloromethane (CCl) -> methane (C) + ClC1(Cl)CCO1
Broken: H-C in ClC1CCO1 95.4, C-Cl in chloromethane (CCl) 83.6
Formed: H-C in methane (C) 104.7, C-Cl in ClC1(Cl)CCO1 79.4
ΔH = 179.0 - 184.1 = -5.1 kcal/mol